## Calculated electron affinities of radicals (isolated molecules, 298.15 K, machine-learned potential, ±0.5 kcal/mol)

radical                           anion                             electron affinity (kcal/mol)
FC(F)(F)c1cc([S])n[nH]1           FC(F)(F)c1cc([S-])n[nH]1          59.7
FC(F)(F)C1=CC(S)=N[N]1            FC(F)(F)c1cc(S)n[n-]1             80.4
FC(F)(F)C1=N[N]C=C1               FC(F)(F)c1cc[n-]n1                85.5
FC(F)(F)c1ccc(C2=N[N]C=C2)cc1     FC(F)(F)c1ccc(-c2cc[n-]n2)cc1     76.5
FC(F)(F)c1ccc(C2=CC=N[N]2)cc1     FC(F)(F)c1ccc(-c2ccn[n-]2)cc1     76.4
FC(F)(F)C1=CC=N[N]1               FC(F)(F)c1ccn[n-]1                86.2
FC(F)C1=CC(Cl)=N[N]1              FC(F)c1cc(Cl)n[n-]1               85.2
FC(F)C1=CC=N[N]1                  FC(F)c1ccn[n-]1                   80.7
FC1=N[N]C(Br)=C1                  Fc1cc(Br)[n-]n1                   80.0
FC1=N[N]C(C(F)(F)F)=C1            Fc1cc(C(F)(F)F)[n-]n1             87.5
Fc1cc([S])[nH]n1                  Fc1cc([S-])[nH]n1                 63.9
FC1=N[N]C(S)=C1                   Fc1cc(S)[n-]n1                    69.9
FC1=N[N]C=C1                      Fc1cc[n-]n1                       71.1
Fc1ccc(C2=N[N]C(C(F)(F)F)=C2)cc1  Fc1ccc(-c2cc(C(F)(F)F)[n-]n2)cc1  82.8